## Bond dissociation enthalpies (computed, isolated molecules, 298.15 K, machine-learned potential, ±0.5 kcal/mol)

### Cc1ccc(C=CC(O)C(C)C)cc1

bond: radicals formed, bond dissociation enthalpy (kcal/mol)
C-C: Cc1ccc(C=C[CH]O)cc1 + C[CH]C (isopropyl radical), 66.9
C-H: Cc1ccc(C=C[C](O)C(C)C)cc1 + [H] (hydrogen atom), 77.0
C-O: Cc1ccc(C=C[CH]C(C)C)cc1 + [OH] (hydroxyl radical), 77.0
C-H: [CH2]c1ccc(C=CC(O)C(C)C)cc1 + [H] (hydrogen atom), 89.1
C-C: C[CH]C(O)C=Cc1ccc(C)cc1 + [CH3] (methyl radical), 89.3
C-H: C[C](C)C(O)C=Cc1ccc(C)cc1 + [H] (hydrogen atom), 97.5
C-C: [CH]=Cc1ccc(C)cc1 + CC(C)[CH]O, 98.5
C-H: [CH2]C(C)C(O)C=Cc1ccc(C)cc1 + [H] (hydrogen atom), 101.7
C-C: [CH3] (methyl radical) + CC(C)C(O)C=Cc1cc[c]cc1, 103.6
C-H: Cc1ccc([C]=CC(O)C(C)C)cc1 + [H] (hydrogen atom), 103.8
O-H: Cc1ccc(C=CC([O])C(C)C)cc1 + [H] (hydrogen atom), 106.5
C-H: Cc1ccc(C=[C]C(O)C(C)C)cc1 + [H] (hydrogen atom), 109.3
C-H: Cc1c[c]c(C=CC(O)C(C)C)cc1 + [H] (hydrogen atom), 112.0
C-H: Cc1[c]cc(C=CC(O)C(C)C)cc1 + [H] (hydrogen atom), 112.5
C-C: Cc1cc[c]cc1 + [CH]=CC(O)C(C)C, 117.3

### COC(=O)C(C)=C[SiH3]

C-H: [CH2]C(=C[SiH3])C(=O)OC + [H] (hydrogen atom), 88.0
C-O: [CH3] (methyl radical) + CC(=C[SiH3])C([O])=O, 88.6
Si-H: COC(=O)C(C)=C[SiH2] + [H] (hydrogen atom), 89.8
C-Si: [CH]=C(C)C(=O)OC + [SiH3], 98.6
C-H: [CH2]OC(=O)C(C)=C[SiH3] + [H] (hydrogen atom), 99.4
C-O: C[O] (methoxy radical) + CC([C]=O)=C[SiH3], 100.7
C-C: COC(=O)[C]=C[SiH3] + [CH3] (methyl radical), 101.1
C-C: CO[C]=O + C[C]=C[SiH3], 101.3
C-H: COC(=O)C(C)=[C][SiH3] + [H] (hydrogen atom), 104.3

### CCC1CCC(=O)C(S)C1

C-S: CCC1C[CH]C(=O)CC1 + [SH] (sulfanyl radical), 65.8
C-H: CCC1CCC(=O)[C](S)C1 + [H] (hydrogen atom), 79.4
S-H: CCC1CCC(=O)C([S])C1 + [H] (hydrogen atom), 87.6
C-C: [CH2]C (ethyl radical) + O=C1CC[CH]CC1S, 88.1
C-C: [CH3] (methyl radical) + [CH2]C1CCC(=O)C(S)C1, 89.7
C-H: CCC1C[CH]C(=O)C(S)C1 + [H] (hydrogen atom), 91.5
C-H: CC[C]1CCC(=O)C(S)C1 + [H] (hydrogen atom), 98.0
C-H: CCC1[CH]C(S)C(=O)CC1 + [H] (hydrogen atom), 98.5
C-H: C[CH]C1CCC(=O)C(S)C1 + [H] (hydrogen atom), 98.7
C-H: CCC1[CH]CC(=O)C(S)C1 + [H] (hydrogen atom), 98.9
C-H: [CH2]CC1CCC(=O)C(S)C1 + [H] (hydrogen atom), 101.1

### CC(=O)CC(=O)F

C-C: C[C]=O (acetyl radical) + [CH2]C(=O)F, 76.9
C-C: [CH3] (methyl radical) + O=[C]CC(=O)F, 86.3
C-C: [CH2]C(C)=O + O=[C]F, 88.0
C-H: CC(=O)[CH]C(=O)F + [H] (hydrogen atom), 92.4
C-H: [CH2]C(=O)CC(=O)F + [H] (hydrogen atom), 96.2
C-F: CC(=O)C[C]=O + [F] (fluorine atom), 120.3

### COP(=O)(OC)OC1CCCC(Br)C1

C-Br: COP(=O)(OC)OC1C[CH]CCC1 + [Br] (bromine atom), 71.2
C-O: [CH3] (methyl radical) + COP([O])(=O)OC1CCCC(Br)C1, 91.5
C-O: COP([O])(=O)OC + BrC1C[CH]CCC1, 93.8
C-H: COP(=O)(OC)OC1CC[CH]C(Br)C1 + [H] (hydrogen atom), 96.2
C-H: COP(=O)(OC)OC1CCC[C](Br)C1 + [H] (hydrogen atom), 97.3
C-H: COP(=O)(OC)OC1[CH]C(Br)CCC1 + [H] (hydrogen atom), 97.6
C-H: COP(=O)(OC)O[C]1CCCC(Br)C1 + [H] (hydrogen atom), 98.1
C-H: COP(=O)(OC)OC1C[CH]CC(Br)C1 + [H] (hydrogen atom), 99.0
C-H: [CH2]OP(=O)(OC)OC1CCCC(Br)C1 + [H] (hydrogen atom), 99.8
C-H: COP(=O)(OC)OC1[CH]CCC(Br)C1 + [H] (hydrogen atom), 100.4
O-P: C[O] (methoxy radical) + CO[P](=O)OC1CCCC(Br)C1, 112.6
O-P: CO[P](=O)OC + [O]C1CCCC(Br)C1, 114.5

### C#Cc1cc2cccc(CC)c2[nH]1

C-C: C#Cc1cc2cccc([CH2])c2[nH]1 + [CH3] (methyl radical), 76.5
C-H: C#Cc1cc2cccc([CH]C)c2[nH]1 + [H] (hydrogen atom), 86.6
N-H: C#CC1=Cc2cccc(CC)c2[N]1 + [H] (hydrogen atom), 92.2
C-H: C#Cc1cc2cccc(C[CH2])c2[nH]1 + [H] (hydrogen atom), 100.8
C-C: C#Cc1cc2ccc[c]c2[nH]1 + [CH2]C (ethyl radical), 103.7
C-H: C#Cc1cc2cc[c]c(CC)c2[nH]1 + [H] (hydrogen atom), 112.9
C-H: C#Cc1cc2c[c]cc(CC)c2[nH]1 + [H] (hydrogen atom), 113.0
C-H: C#Cc1cc2[c]ccc(CC)c2[nH]1 + [H] (hydrogen atom), 113.5
C-H: C#Cc1[c]c2cccc(CC)c2[nH]1 + [H] (hydrogen atom), 120.4
C-H: [C]#Cc1cc2cccc(CC)c2[nH]1 + [H] (hydrogen atom), 122.6
C-C: [C]#C + CCc1cccc2c[c][nH]c12, 147.0

### CC(=O)CCC(=O)CC(O)Oc1ccccc1

C-O: CC(=O)CCC(=O)C[CH]O + [O]c1ccccc1 (phenoxy radical), 69.6
C-C: [CH2]C(C)=O + [CH2]C(=O)CC(O)Oc1ccccc1, 79.3
C-C: C[C]=O (acetyl radical) + [CH2]CC(=O)CC(O)Oc1ccccc1, 84.2
C-C: [CH2]C(=O)CCC(C)=O + O[CH]Oc1ccccc1, 84.8
C-C: [CH3] (methyl radical) + O=[C]CCC(=O)CC(O)Oc1ccccc1, 85.2
C-C: [CH2]CC(C)=O + O=[C]CC(O)Oc1ccccc1, 86.7
C-C: CC(=O)CC[C]=O + [CH2]C(O)Oc1ccccc1, 87.2
C-H: CC(=O)C[CH]C(=O)CC(O)Oc1ccccc1 + [H] (hydrogen atom), 91.9
C-H: CC(=O)[CH]CC(=O)CC(O)Oc1ccccc1 + [H] (hydrogen atom), 92.6
C-H: [CH2]C(=O)CCC(=O)CC(O)Oc1ccccc1 + [H] (hydrogen atom), 95.7
C-H: CC(=O)CCC(=O)[CH]C(O)Oc1ccccc1 + [H] (hydrogen atom), 96.1
C-H: CC(=O)CCC(=O)C[C](O)Oc1ccccc1 + [H] (hydrogen atom), 96.6
C-O: CC(=O)CCC(=O)C[CH]Oc1ccccc1 + [OH] (hydroxyl radical), 99.6
C-O: CC(=O)CCC(=O)CC([O])O + [c]1ccccc1 (phenyl radical), 101.1
O-H: CC(=O)CCC(=O)CC([O])Oc1ccccc1 + [H] (hydrogen atom), 106.6
C-H: CC(=O)CCC(=O)CC(O)Oc1cc[c]cc1 + [H] (hydrogen atom), 112.0
C-H: CC(=O)CCC(=O)CC(O)Oc1[c]cccc1 + [H] (hydrogen atom), 112.1
C-H: CC(=O)CCC(=O)CC(O)Oc1c[c]ccc1 + [H] (hydrogen atom), 112.4

### S=C(NS)Nc1ccccc1

N-S: [NH]C(=S)Nc1ccccc1 + [SH] (sulfanyl radical), 58.4
S-H: [S]NC(=S)Nc1ccccc1 + [H] (hydrogen atom), 70.6
C-N: S=[C]Nc1ccccc1 + [NH]S, 72.4
C-N: S=[C]NS + [NH]c1ccccc1, 78.0
N-H: S=C([N]S)Nc1ccccc1 + [H] (hydrogen atom), 81.8
N-H: S=C([N]c1ccccc1)NS + [H] (hydrogen atom), 92.0
C-N: [NH]C(=S)NS + [c]1ccccc1 (phenyl radical), 95.3
C-H: S=C(NS)Nc1[c]cccc1 + [H] (hydrogen atom), 108.7
C-H: S=C(NS)Nc1c[c]ccc1 + [H] (hydrogen atom), 112.9
C-H: S=C(NS)Nc1cc[c]cc1 + [H] (hydrogen atom), 113.4